Distorted molecules: calculated positions (Å) and forces (eV/Å, ±0.009); atoms in the order of the SMILES, hydrogens last

**CSC[C@H](Cl)SC**

Energy above the relaxed shape: 0.172 eV

atom  x (Å)   y (Å)   z (Å)   Fx (eV/Å)  Fy (eV/Å)  Fz (eV/Å)
C1    0.545   2.577   -0.412  1.060      0.273      -0.823
S2    -0.401  1.627   -1.607  -0.263     -0.469     0.398
C3    -1.373  0.531   -0.485  -0.958     1.226      -1.752
C4    -0.750  -0.767  -0.195  0.838      -1.477     -0.660
Cl5   -2.030  -1.866  0.444   -0.120     -0.182     0.172
S6    0.620   -0.609  0.949   -0.125     0.433      -0.255
C7    1.264   -2.261  0.904   -1.195     -0.643     1.080
H8    1.087   3.361   -0.990  -0.222     -0.717     0.350
H9    1.240   1.958   0.155   0.011      0.095      -0.224
H10   -0.094  3.096   0.252   -0.793     0.431      0.713
H11   -2.330  0.358   -1.029  0.672      0.082      0.355
H12   -1.615  1.078   0.397   -0.142     0.389      0.747
H13   -0.430  -1.257  -1.147  -0.053     0.378      0.837
H14   0.508   -2.959  1.315   0.411      0.327      -0.240
H15   2.107   -2.267  1.562   0.567      -0.029     0.336
H16   1.551   -2.587  -0.060  0.311      -0.119     -1.033

**C=C/C=C\C=C\c1ccco1**

Energy above the relaxed shape: 11.753 eV

atom  x (Å)   y (Å)   z (Å)   Fx (eV/Å)  Fy (eV/Å)  Fz (eV/Å)
C1    1.706   2.899   -2.915  4.574      1.134      -4.453
C2    1.250   2.061   -2.059  1.682      -6.453     -1.249
C3    1.527   0.294   -2.211  16.299     31.577     -24.175
C4    1.094   -0.448  -1.616  -16.351    -30.859    21.137
C5    0.245   -0.463  -0.311  2.614      2.244      -4.419
C6    -0.186  -1.449  0.445   3.825      -2.053     -6.918
C7    -0.867  -1.105  1.482   -4.181     -4.917     7.654
C8    -1.309  -2.201  2.398   -1.922     0.602      0.524
C9    -2.218  -1.629  3.443   9.786      9.155      -13.996
C10   -1.888  -0.058  3.009   -3.569     -3.361     4.074
O11   -1.209  0.132   1.859   -0.723     -1.253     1.668
H12   1.774   3.940   -2.693  -0.538     0.644      0.056
H13   2.557   2.682   -3.887  -3.073     0.027      2.737
H14   0.932   2.375   -1.168  -1.779     1.101      3.246
H15   2.224   0.284   -3.278  -2.114     -0.428     3.088
H16   1.157   -1.562  -2.076  0.193      1.878      1.386
H17   0.019   0.552   -0.118  -0.367     0.817      0.890
H18   -0.029  -2.485  0.023   -0.274     1.059      1.335
H19   -1.162  -3.390  2.271   -0.067     3.256      -0.105
H20   -2.625  -1.958  4.176   -4.966     -3.731     8.912
H21   -2.367  0.762   3.608   0.951      -0.439     -1.390